**Tautomeric equilibria, calculated (isolated molecules, 298.15 K, ±1.9 kJ/mol)**

tautomer A: tautomer B | ΔH (A to B) (kJ/mol) | ΔG (A to B) (kJ/mol)
OOC(O)=C1CCCC1O: O=C(OO)C1CCCC1O | -98.3 | -96.9
N#CCNC(O)=CC(F)(F)F: N#CCNC(=O)CC(F)(F)F | -84.9 | -86.2
N#CCN=C(O)CC(F)(F)F: N#CCNC(=O)CC(F)(F)F | -54.0 | -55.1
Cc1ccc(C2CCC=C2O)cc1: Cc1ccc(C2CCCC2=O)cc1 | -41.7 | -42.3
Cc1ccc(C2=C(O)CCC2)cc1: Cc1ccc(C2CCCC2=O)cc1 | -26.3 | -27.1
CCNC(O)=NCC(=O)O: CCNC(=O)NCC(=O)O | -61.7 | -65.5
CCN=C(O)NCC(=O)O: CCNC(=O)NCC(=O)O | -67.7 | -69.4
CCNC(=O)NC=C(O)O: CCNC(=O)NCC(=O)O | -85.2 | -87.2
CCNC(O)=NC=C(O)O: CCNC(=O)NCC(=O)O | -150.0 | -149.9
C=C(O)OCCCCN(C)C: CC(=O)OCCCCN(C)C | -101.2 | -108.6
S=C1C=NC=CC1Br: Sc1cnccc1Br | -116.2 | -116.8